Calculated positions (Å), a relaxed molecule. Atoms in the order of the SMILES, hydrogens last

atom x y z
C1 -1.098 -0.340 -1.573
Si2 -0.039 0.884 -0.656
C3 1.114 1.752 -1.834
C4 -1.060 2.083 0.333
C5 1.102 -0.036 0.589
C6 1.823 -1.098 -0.095
N7 2.338 -1.983 -0.640
C8 0.412 -0.572 1.865
C9 -0.768 -1.478 1.569
N10 -0.457 -2.739 1.175
O11 -1.918 -1.089 1.676
H12 -1.643 0.169 -2.370
H13 -1.827 -0.810 -0.913
H14 -0.487 -1.118 -2.033
H15 1.757 1.037 -2.348
H16 1.753 2.471 -1.319
H17 0.549 2.295 -2.594
H18 -0.434 2.747 0.932
H19 -1.662 2.705 -0.331
H20 -1.736 1.545 0.999
H21 1.846 0.703 0.900
H22 1.140 -1.098 2.484
H23 0.021 0.271 2.429
H24 0.479 -2.982 0.905
H25 -1.211 -3.317 0.851

Bonds of each atom but hydrogen, with their lengths:
C1: Si2 1.860, H12 1.091, H13 1.090, H14 1.091
Si2: C1 1.860, C3 1.863, C4 1.860, C5 1.923
C3: Si2 1.863, H15 1.090, H16 1.091, H17 1.092
C4: Si2 1.860, H18 1.092, H19 1.091, H20 1.091
C5: Si2 1.923, C6 1.454, C8 1.546, H21 1.094
C6: C5 1.454, N7 1.160
N7: C6 1.160
C8: C5 1.546, C9 1.517, H22 1.091, H23 1.087
C9: C8 1.517, N10 1.357, O11 1.219
N10: C9 1.357, H24 1.004, H25 1.004
O11: C9 1.219

Double bond: C9=O11
Triple bond: C6#N7

SMILES: C[Si](C)(C)[C@H](C#N)CC(N)=O